## Calculated bond lengths and angles (gas phase, atoms numbered as in the SMILES, hydrogens last)

### CO[C@@H]1CC[C@@H]2C[C@]2([N+](=O)[O-])CC1

bond: length (Å)
C1-O2: 1.409
O2-C3: 1.420
C3-C4: 1.518
C4-C5: 1.523
C5-C6: 1.510
C6-C7: 1.498
C7-C8: 1.505
C8-N9: 1.487
N9=O10: 1.222
N9-O11: 1.223
C8-C12: 1.508
C12-C13: 1.526
C13-C3: 1.523
C8-C6: 1.508

angle: value (degrees)
C1-O2-C3: 114.1
O2-C3-C4: 105.4
O2-C3-C13: 110.4
C4-C3-C13: 114.7
C3-C4-C5: 115.4
C4-C5-C6: 118.0
C5-C6-C7: 124.5
C5-C6-C8: 122.6
C7-C6-C8: 60.1
C6-C7-C8: 60.3
C7-C8-N9: 114.0
C7-C8-C12: 124.3
C7-C8-C6: 59.6
N9-C8-C12: 112.2

### CO[C@@H]1CC[C@H]2C[C@]2([N+](=O)[O-])CC1

bond: length (Å)
C1-O2: 1.410
O2-C3: 1.423
C3-C4: 1.551
C4-C5: 1.545
C5-C6: 1.502
C6-C7: 1.491
C7-C8: 1.519
C8-N9: 1.481
N9=O10: 1.224
N9-O11: 1.225
C8-C12: 1.500
C12-C13: 1.541
C13-C3: 1.539
C8-C6: 1.505

angle: value (degrees)
C1-O2-C3: 113.0
O2-C3-C4: 113.2
O2-C3-C13: 108.1
C4-C3-C13: 117.8
C3-C4-C5: 117.3
C4-C5-C6: 106.8
C5-C6-C7: 136.5
C5-C6-C8: 119.2
C7-C6-C8: 60.9
C6-C7-C8: 60.0
C7-C8-N9: 111.2
C7-C8-C12: 131.1
C7-C8-C6: 59.1
N9-C8-C12: 113.9